**Heats of reaction, calculated (gas phase, 298.15 K, machine-learned potential, ±4 kJ/mol)**

reaction,reaction enthalpy (kJ/mol),Gibbs energy of reaction (kJ/mol)
CC(=O)NC1CN(S)CCO1 + ClCl → CC(=O)NC1OCCN(S)C1Cl + Cl,-141.8,-137.6
CC(=O)NC1CN(S)CCO1 + C → CC + O=CNC1CN(S)CCO1,37.9,37.2
CC(=O)NC1CN(S)CCO1 + ClCl → O=C(CCl)NC1CN(S)CCO1 + Cl,-115.0,-108.3
CC(=O)NC1CN(S)CCO1 + O → CC(=O)O + NC1CN(S)CCO1,4.6,1.0
CC(=O)NC1CN(c2ccccc2)CCO1 + C → CC + O=CNC1CN(c2ccccc2)CCO1,37.1,37.7
CC(=O)NC1CN(c2ccccc2)CCO1 + ClCl → CC(=O)NC1CN(c2cccc(Cl)c2)CCO1 + Cl,-125.1,-122.0
CC(=O)NC1CN(c2ccccc2)CCO1 + O[N+](=O)[O-] → CC(=O)NC1CN(c2ccc([N+](=O)[O-])cc2)CCO1 + O,-134.1,-127.4
CC(=O)NC1CN(c2ccccc2)CCO1 + O[N+](=O)[O-] → CC(=O)NC1CN(c2ccccc2[N+](=O)[O-])CCO1 + O,-116.5,-106.5
CC(=O)NC1CN(c2ccccc2)CCO1 + ClCl → CC(=O)NC1CN(c2ccccc2)C(Cl)CO1 + Cl,-140.6,-137.8
CC(=O)NC1CN(c2ccccc2)CCO1 + ClCl → CC(=O)NC1OCCN(c2ccccc2)C1Cl + Cl,-143.0,-139.4
CC(=O)NC1CN(c2ccccc2)CCO1 + O → CC(=O)O + NC1CN(c2ccccc2)CCO1,7.2,2.6